# Calculated electron affinities of radicals (gas phase, 298.15 K, machine-learned potential, ±1.9 kJ/mol)

radical	anion	electron affinity (kJ/mol)
[O]C=CC=O	O=CC=C[O-]	300
[O]S(=O)(=O)OC=CC=O	O=CC=COS(=O)(=O)[O-]	545
[O]P(=O)(O)C=CC=O	O=CC=CP(=O)([O-])O	457
[O]P(=O)(O)C=CBr	O=P([O-])(O)C=CBr	443